**Calculated proton affinities (gas phase, 298.15 K, from a machine-learned potential, ±0.5 kcal/mol)**

O=C(O)N(CCO)C1CC1:

| ion formed | atom | proton affinity (kcal/mol) |
| --- | --- | --- |
| OCCN(C(O)=[OH+])C1CC1 | O | 218.4 |

CC(C)CP[N+](=O)[O-]:

| ion formed | atom | proton affinity (kcal/mol) |
| --- | --- | --- |
| CC(C)C[PH2+][N+](=O)[O-] | P | 187.2 |

CSC1CCN(C(=O)O)C1:

| ion formed | atom | proton affinity (kcal/mol) |
| --- | --- | --- |
| CSC1CCN(C(O)=[OH+])C1 | O | 210.6 |
| C[SH+]C1CCN(C(=O)O)C1 | S | 199.4 |

CSCC1CO1:

| ion formed | atom | proton affinity (kcal/mol) |
| --- | --- | --- |
| C[SH+]CC1CO1 | S | 201.4 |
| CSCC1C[OH+]1 | O | 198.6 |